## Bond dissociation enthalpies of COC(=S)CCCO (computed, isolated molecules, 298.15 K, ±0.5 kcal/mol)

{"bond": "O-H", "radicals_formed": "COC(=S)CCC[O] + hydrogen atom ([H])", "bond_dissociation_enthalpy_kcal_per_mol": 106.2}
{"bond": "C-H", "radicals_formed": "COC(=S)C[CH]CO + hydrogen atom ([H])", "bond_dissociation_enthalpy_kcal_per_mol": 100.6}
{"bond": "C-H", "radicals_formed": "[CH2]OC(=S)CCCO + hydrogen atom ([H])", "bond_dissociation_enthalpy_kcal_per_mol": 98.8}
{"bond": "C-O", "radicals_formed": "methoxy radical (C[O]) + OCCC[C]=S", "bond_dissociation_enthalpy_kcal_per_mol": 96.5}
{"bond": "C-O", "radicals_formed": "[CH2]CCC(=S)OC + hydroxyl radical ([OH])", "bond_dissociation_enthalpy_kcal_per_mol": 95.1}
{"bond": "C-H", "radicals_formed": "COC(=S)CC[CH]O + hydrogen atom ([H])", "bond_dissociation_enthalpy_kcal_per_mol": 94.8}
{"bond": "C-C", "radicals_formed": "CO[C]=S + [CH2]CCO", "bond_dissociation_enthalpy_kcal_per_mol": 91.0}
{"bond": "C-H", "radicals_formed": "COC(=S)[CH]CCO + hydrogen atom ([H])", "bond_dissociation_enthalpy_kcal_per_mol": 88.6}
{"bond": "C-C", "radicals_formed": "[CH2]CC(=S)OC + [CH2]O", "bond_dissociation_enthalpy_kcal_per_mol": 88.1}
{"bond": "C-C", "radicals_formed": "[CH2]C(=S)OC + [CH2]CO", "bond_dissociation_enthalpy_kcal_per_mol": 80.2}
{"bond": "C-O", "radicals_formed": "methyl radical ([CH3]) + [O]C(=S)CCCO", "bond_dissociation_enthalpy_kcal_per_mol": 62.6}